**Calculated conformers (gas phase, atoms numbered as in the SMILES, hydrogens last, machine-learned potential, ±0.004 eV)**

**C[S@](=O)/C(Cc1ccc(N)cc1)=N/O**

conformer	shape	ΔE (eV)
1	C1-S2-C4-C5 95°; S2-C4-C5-C6 -81°; C4-C5-C6-C7 104°; C8-C9-N10-H22 27°; C4-N13-O14-H26 176°	0.000
2	C1-S2-C4-C5 96°; S2-C4-C5-C6 -81°; C4-C5-C6-C7 103°; C8-C9-N10-H22 -156°; C4-N13-O14-H26 177°	0.004
3	C1-S2-C4-C5 148°; S2-C4-C5-C6 72°; C4-C5-C6-C7 -97°; C8-C9-N10-H22 -156°; C4-N13-O14-H26 -179°	0.061
4	C1-S2-C4-C5 141°; S2-C4-C5-C6 77°; C4-C5-C6-C7 -94°; C8-C9-N10-H22 -27°; C4-N13-O14-H26 -178°	0.061
5	C1-S2-C4-C5 145°; S2-C4-C5-C6 73°; C4-C5-C6-C7 77°; C8-C9-N10-H22 -157°; C4-N13-O14-H26 -178°	0.061

**CC(=O)C[C@H](N)C(=O)NCc1ccc(C)cc1**

conformer	shape	ΔE (eV)
1	C1-C2-C4-C5 -160°; C2-C4-C5-N6 -165°; C4-C5-N6-H24 167°; C4-C5-C7-O8 90°; C5-C7-N9-C10 158°; hydrogen bond N9-H···O3 2.11 Å	0.000
2	C1-C2-C4-C5 147°; C2-C4-C5-N6 70°; C4-C5-N6-H24 73°; C4-C5-C7-O8 -31°; C5-C7-N9-C10 178°; hydrogen bond N6-H···O3 2.22 Å	0.016
3	C1-C2-C4-C5 180°; C2-C4-C5-N6 -67°; C4-C5-N6-H24 71°; C4-C5-C7-O8 -37°; C5-C7-N9-C10 176°	0.073
4	C1-C2-C4-C5 -135°; C2-C4-C5-N6 -164°; C4-C5-N6-H24 -47°; C4-C5-C7-O8 -24°; C5-C7-N9-C10 -177°	0.078
5	C1-C2-C4-C5 -134°; C2-C4-C5-N6 -163°; C4-C5-N6-H24 72°; C4-C5-C7-O8 -27°; C5-C7-N9-C10 176°	0.105

**O=C(C[C@H]1CCNCS1)c1nnccc1OC(F)(F)F**

conformer	shape	ΔE (eV)
1	O1-C2-C3-C4 -81°; C2-C3-C4-C5 175°; O1-C2-C10-N11 -138°; C14-C15-O16-C17 -9°; C15-O16-C17-F18 -175°; C3 on C4 equatorial	0.000
2	O1-C2-C3-C4 7°; C2-C3-C4-C5 73°; O1-C2-C10-N11 -141°; C14-C15-O16-C17 3°; C15-O16-C17-F18 59°; C3 on C4 equatorial	0.009
3	O1-C2-C3-C4 9°; C2-C3-C4-C5 71°; O1-C2-C10-N11 148°; C14-C15-O16-C17 -1°; C15-O16-C17-F18 -60°; C3 on C4 equatorial	0.017
4	O1-C2-C3-C4 120°; C2-C3-C4-C5 -178°; O1-C2-C10-N11 160°; C14-C15-O16-C17 85°; C15-O16-C17-F18 -65°; C3 on C4 equatorial	0.043
5	O1-C2-C3-C4 -120°; C2-C3-C4-C5 57°; O1-C2-C10-N11 -146°; C14-C15-O16-C17 69°; C15-O16-C17-F18 169°; C3 on C4 equatorial	0.051